Computed bonds broken and formed (gas phase, 298.15 K, bond dissociation enthalpies in kcal/mol, ±0.5 kcal/mol):

CCCC#CCC#N + S (hydrogen sulfide) → N#CCS + C#CCCC; broken C-C in CCCC#CCC#N 114.1, S-H in S (hydrogen sulfide) 90.9; formed C-S in N#CCS 64.4, C-H in C#CCCC 133.1; ΔH 205.0 - 197.5 = 7.5 kcal/mol

CP(C)c1nccc(C#CC=NO)n1 + F (hydrogen fluoride) → ON=CF + C#Cc1ccnc(P(C)C)n1; broken C-C in CP(C)c1nccc(C#CC=NO)n1 132.1, F-H in F (hydrogen fluoride) 136.3; formed C-F in ON=CF 119.5, C-H in C#Cc1ccnc(P(C)C)n1 133.8; ΔH 268.4 - 253.3 = 15.1 kcal/mol

Sc1ccc(Cl)o1 + OO (hydrogen peroxide) → O (water) + Oc1cc(S)oc1Cl; broken H-C in Sc1ccc(Cl)o1 121.1, O-O in OO (hydrogen peroxide) 50.1; formed H-O in O (water) 118.6, C-O in Oc1cc(S)oc1Cl 115.1; ΔH 171.2 - 233.7 = -62.5 kcal/mol